## Bonds broken and formed, calculated (isolated molecules, 298.15 K, bond dissociation enthalpies in kJ/mol, ±2 kJ/mol)

C=C(O)CCC(C)=O + chloromethane (CCl) → acetone (CC(C)=O) + C=C(O)CCCl: ΔH 2.2 kJ/mol
  broken: C-C in C=C(O)CCC(C)=O 360.9, C-Cl in chloromethane (CCl) 349.7
  formed: C-C in acetone (CC(C)=O) 352.2, C-Cl in C=C(O)CCCl 356.2